Relaxed molecules: computed positions (Å); atoms in the order of the SMILES, hydrogens last

C=CCC[C@H](N)c1ccc(C(F)(F)F)cc1

atom x y z
C1 -2.65 2.04 -0.98
C2 -1.45 2.57 -1.21
C3 -0.26 1.81 -1.71
C4 0.97 1.99 -0.82
C5 0.81 1.46 0.60
N6 2.06 1.72 1.32
C7 0.54 -0.02 0.60
C8 -0.74 -0.51 0.89
C9 -1.01 -1.87 0.84
C10 0.01 -2.76 0.50
C11 -0.26 -4.24 0.49
F12 0.08 -4.81 1.65
F13 0.45 -4.86 -0.47
F14 -1.55 -4.51 0.27
C15 1.29 -2.29 0.22
C16 1.55 -0.93 0.27
H17 -2.83 0.98 -1.14
H18 -3.48 2.64 -0.64
H19 -1.31 3.63 -1.05
H20 -0.51 0.75 -1.79
H21 -0.01 2.16 -2.71
H22 1.22 3.06 -0.76
H23 1.83 1.50 -1.28
H24 -0.06 1.95 1.05
H25 1.97 1.43 2.29
H26 2.25 2.72 1.32
H27 -1.52 0.19 1.14
H28 -2.00 -2.24 1.06
H29 2.07 -2.99 -0.04
H30 2.54 -0.56 0.07

Double bond: C1=C2
Aromatic bonds: C7:C8, C7:C16, C8:C9, C9:C10, C10:C15, C15:C16

Angles: C1–C2–C3 125°, C2–C3–C4 113°, C3–C4–C5 115°, C4–C5–N6 108°, C4–C5–C7 111°, N6–C5–C7 109°, C5–C7–C8 121°, C5–C7–C16 121°, C8–C7–C16 119°, C7–C8–C9 121°, C8–C9–C10 119°, C9–C10–C11 120°, C9–C10–C15 120°, C11–C10–C15 120°, C10–C11–F12 112°, C10–C11–F13 111°, C10–C11–F14 112°, F12–C11–F13 107°, F12–C11–F14 108°, F13–C11–F14 107°, C10–C15–C16 120°, C7–C16–C15 121°

C5 [C@H]: H24, N6, C7 anticlockwise seen from C4

C=C(C)/C(Cc1ccccc1)=N/C

atom x y z
C1 2.27 -1.14 0.31
C2 1.21 -1.47 1.07
C3 1.38 -2.00 2.46
C4 -0.17 -1.30 0.58
C5 -0.39 -0.86 -0.85
C6 -0.22 0.63 -1.06
C7 -0.48 1.55 -0.05
C8 -0.35 2.91 -0.28
C9 0.05 3.38 -1.52
C10 0.31 2.47 -2.54
C11 0.18 1.10 -2.31
N12 -1.11 -1.52 1.43
C13 -2.50 -1.34 1.02
H14 2.16 -0.73 -0.68
H15 3.27 -1.25 0.69
H16 0.91 -2.98 2.56
H17 0.89 -1.35 3.18
H18 2.44 -2.08 2.71
H19 -1.39 -1.15 -1.16
H20 0.30 -1.40 -1.50
H21 -0.78 1.19 0.93
H22 -0.55 3.61 0.52
H23 0.15 4.44 -1.70
H24 0.63 2.82 -3.51
H25 0.39 0.40 -3.10
H26 -2.66 -0.42 0.45
H27 -3.12 -1.31 1.91
H28 -2.83 -2.18 0.41

Double bonds: C1=C2, C4=N12
Aromatic bonds: C6:C7, C6:C11, C7:C8, C8:C9, C9:C10, C10:C11

Angles: C1–C2–C3 121°, C1–C2–C4 121°, C3–C2–C4 117°, C2–C4–C5 119°, C2–C4–N12 116°, C5–C4–N12 125°, C4–C5–C6 114°, C5–C6–C7 122°, C5–C6–C11 119°, C7–C6–C11 119°, C6–C7–C8 121°, C7–C8–C9 121°, C8–C9–C10 119°, C9–C10–C11 120°, C6–C11–C10 120°, C4–N12–C13 119°

C4=N12 E: C2 and C13 on opposite sides

C/N=C(/CF)SC

atom x y z
C1 -1.38 -0.54 2.10
N2 -0.26 0.29 1.69
C3 0.12 0.21 0.47
C4 1.25 1.10 0.05
F5 2.33 0.35 -0.39
S6 -0.65 -0.87 -0.69
C7 0.16 -0.47 -2.26
H8 -1.13 -1.60 2.01
H9 -1.61 -0.33 3.14
H10 -2.26 -0.35 1.49
H11 0.96 1.76 -0.77
H12 1.56 1.68 0.91
H13 -0.30 -1.13 -2.99
H14 1.23 -0.67 -2.21
H15 -0.02 0.56 -2.55

Double bond: N2=C3

Angles: C1–N2–C3 118°, N2–C3–C4 117°, N2–C3–S6 122°, C4–C3–S6 121°, C3–C4–F5 111°, C3–S6–C7 104°

N2=C3 Z: C1 and S6 on the same side

CC(=O)N[C@H]1C(=O)OC[C@H]1c1ccncc1

atom x y z
C1 -0.98 -0.71 -3.23
C2 -1.13 0.20 -2.04
O3 -0.98 1.41 -2.11
N4 -1.38 -0.41 -0.86
C5 -1.56 0.36 0.33
C6 -1.94 -0.55 1.49
O7 -2.48 -1.62 1.42
O8 -1.52 0.00 2.64
C9 -0.78 1.21 2.36
C10 -0.35 1.12 0.90
C11 0.94 0.38 0.68
C12 1.37 -0.66 1.51
C13 2.56 -1.32 1.22
N14 3.34 -1.02 0.18
C15 2.92 -0.02 -0.61
C16 1.75 0.69 -0.41
H17 -1.39 -0.21 -4.10
H18 0.08 -0.88 -3.40
H19 -1.48 -1.67 -3.09
H20 -1.62 -1.39 -0.81
H21 -2.38 1.08 0.20
H22 0.05 1.25 3.06
H23 -1.44 2.06 2.53
H24 -0.28 2.10 0.44
H25 0.79 -0.97 2.38
H26 2.90 -2.12 1.85
H27 3.56 0.22 -1.45
H28 1.46 1.48 -1.09

Double bonds: C2=O3, C6=O7
Aromatic bonds: C11:C12, C11:C16, C12:C13, C13:N14, N14:C15, C15:C16

Angles: C1–C2–O3 123°, C1–C2–N4 116°, O3–C2–N4 121°, C2–N4–C5 120°, N4–C5–C6 110°, N4–C5–C10 118°, C6–C5–C10 102°, C5–C6–O7 127°, C5–C6–O8 109°, O7–C6–O8 124°, C6–O8–C9 110°, O8–C9–C10 106°, C5–C10–C9 99°, C5–C10–C11 112°, C9–C10–C11 114°, C10–C11–C12 123°, C10–C11–C16 120°, C12–C11–C16 117°, C11–C12–C13 119°, C12–C13–N14 124°, C13–N14–C15 116°, N14–C15–C16 124°, C11–C16–C15 119°

CN(C)[C@H]1C(=O)N[C@H]1[C@H]1CO1

atom x y z
C1 -0.16 1.40 -2.19
N2 -0.04 0.35 -1.18
C3 0.99 -0.60 -1.58
C4 0.30 0.93 0.10
C5 -0.75 1.88 0.72
O6 -1.29 2.90 0.39
N7 -0.82 1.11 1.85
C8 0.06 0.05 1.37
C9 -0.65 -1.25 1.17
C10 0.01 -2.52 1.45
O11 -0.91 -1.96 2.38
H12 -0.46 0.94 -3.13
H13 0.79 1.93 -2.34
H14 -0.91 2.12 -1.88
H15 1.97 -0.11 -1.70
H16 1.08 -1.39 -0.84
H17 0.71 -1.04 -2.53
H18 1.30 1.39 0.11
H19 -1.40 1.17 2.66
H20 0.94 -0.10 1.99
H21 -1.48 -1.23 0.47
H22 -0.33 -3.42 0.95
H23 1.04 -2.52 1.77

Double bond: C5=O6

Angles: C1–N2–C3 110°, C1–N2–C4 110°, C3–N2–C4 110°, N2–C4–C5 116°, N2–C4–C8 117°, C5–C4–C8 85°, C4–C5–O6 136°, C4–C5–N7 91°, O6–C5–N7 133°, C5–N7–C8 96°, C4–C8–N7 87°, C4–C8–C9 117°, N7–C8–C9 113°, C8–C9–C10 121°, C8–C9–O11 114°, C10–C9–O11 59°, C9–C10–O11 59°, C9–O11–C10 62°

O=[N+]([O-])c1ccc([C@H]2CCC=C[C@H]2S)cc1

atom x y z
O1 -1.99 0.43 5.20
N2 -0.87 0.21 4.78
O3 0.10 -0.04 5.49
C4 -0.66 0.23 3.33
C5 0.61 -0.03 2.83
C6 0.80 0.00 1.46
C7 -0.26 0.30 0.59
C8 -0.09 0.31 -0.91
C9 1.32 0.60 -1.40
C10 1.30 0.87 -2.90
C11 0.46 -0.13 -3.64
C12 -0.40 -0.96 -3.04
C13 -0.61 -0.98 -1.56
S14 0.08 -2.52 -0.85
C15 -1.51 0.57 1.14
C16 -1.73 0.53 2.51
H17 1.41 -0.26 3.51
H18 1.78 -0.22 1.06
H19 -0.74 1.11 -1.29
H20 1.96 -0.26 -1.19
H21 1.74 1.45 -0.86
H22 0.91 1.88 -3.09
H23 2.32 0.86 -3.30
H24 0.55 -0.16 -4.71
H25 -0.96 -1.68 -3.62
H26 -1.68 -1.08 -1.34
H27 1.17 -2.56 -1.62
H28 -2.34 0.81 0.48
H29 -2.70 0.74 2.94

Double bonds: O1=N2, C11=C12
Aromatic bonds: C4:C5, C4:C16, C5:C6, C6:C7, C7:C15, C15:C16

Angles: O1–N2–O3 124°, O1–N2–C4 118°, O3–N2–C4 118°, N2–C4–C5 119°, N2–C4–C16 119°, C5–C4–C16 122°, C4–C5–C6 119°, C5–C6–C7 121°, C6–C7–C8 122°, C6–C7–C15 118°, C8–C7–C15 119°, C7–C8–C9 115°, C7–C8–C13 112°, C9–C8–C13 110°, C8–C9–C10 110°, C9–C10–C11 112°, C10–C11–C12 124°, C11–C12–C13 123°, C8–C13–C12 111°, C8–C13–S14 115°, C12–C13–S14 110°, C7–C15–C16 122°, C4–C16–C15 118°